# Bond strengths, computed (isolated molecules, 298.15 K, machine-learned potential, ±0.02 eV)

## CCC[Si](C)(C)COc1nnc(C(O)=C(NC)SCB(O)O)o1

{"bond": "B-O", "radicals_formed": "CCC[Si](C)(C)COc1nnc(C(O)=C(NC)SC[B]O)o1 + hydroxyl radical, [OH]", "bond_dissociation_enthalpy_ev": 6.641}
{"bond": "C-C", "radicals_formed": "CCC[Si](C)(C)COc1nn[c]o1 + CNC(=[C]O)SCB(O)O", "bond_dissociation_enthalpy_ev": 5.619}
{"bond": "O-H", "radicals_formed": "CCC[Si](C)(C)COc1nnc(C(O)=C(NC)SCB([O])O)o1 + hydrogen atom, [H]", "bond_dissociation_enthalpy_ev": 5.008}
{"bond": "C-O", "radicals_formed": "CCC[Si](C)(C)COc1nnc([C]=C(NC)SCB(O)O)o1 + hydroxyl radical, [OH]", "bond_dissociation_enthalpy_ev": 4.593}
{"bond": "C-O", "radicals_formed": "CCC[Si](C)(C)C[O] + CNC(SCB(O)O)=C(O)c1nn[c]o1", "bond_dissociation_enthalpy_ev": 4.590}
{"bond": "C-H", "radicals_formed": "[CH2]CC[Si](C)(C)COc1nnc(C(O)=C(NC)SCB(O)O)o1 + hydrogen atom, [H]", "bond_dissociation_enthalpy_ev": 4.403}
{"bond": "C-H", "radicals_formed": "[CH2][Si](C)(CCC)COc1nnc(C(O)=C(NC)SCB(O)O)o1 + hydrogen atom, [H]", "bond_dissociation_enthalpy_ev": 4.381}
{"bond": "C-B", "radicals_formed": "[CH2]SC(NC)=C(O)c1nnc(OC[Si](C)(C)CCC)o1 + O[B]O", "bond_dissociation_enthalpy_ev": 4.312}
{"bond": "C-H", "radicals_formed": "CC[CH][Si](C)(C)COc1nnc(C(O)=C(NC)SCB(O)O)o1 + hydrogen atom, [H]", "bond_dissociation_enthalpy_ev": 4.195}
{"bond": "C-H", "radicals_formed": "C[CH]C[Si](C)(C)COc1nnc(C(O)=C(NC)SCB(O)O)o1 + hydrogen atom, [H]", "bond_dissociation_enthalpy_ev": 4.166}
{"bond": "C-H", "radicals_formed": "CCC[Si](C)(C)[CH]Oc1nnc(C(O)=C(NC)SCB(O)O)o1 + hydrogen atom, [H]", "bond_dissociation_enthalpy_ev": 4.163}
{"bond": "C-Si", "radicals_formed": "CCC[Si](C)COc1nnc(C(O)=C(NC)SCB(O)O)o1 + methyl radical, [CH3]", "bond_dissociation_enthalpy_ev": 4.048}
{"bond": "C-N", "radicals_formed": "CCC[Si](C)(C)COc1nnc(C(O)=[C]SCB(O)O)o1 + C[NH]", "bond_dissociation_enthalpy_ev": 4.006}
{"bond": "C-H", "radicals_formed": "[CH2]NC(SCB(O)O)=C(O)c1nnc(OC[Si](C)(C)CCC)o1 + hydrogen atom, [H]", "bond_dissociation_enthalpy_ev": 3.892}
{"bond": "C-Si", "radicals_formed": "[CH2]CC + CNC(SCB(O)O)=C(O)c1nnc(OC[Si](C)C)o1", "bond_dissociation_enthalpy_ev": 3.872}
{"bond": "C-Si", "radicals_formed": "CCC[Si](C)C + [CH2]Oc1nnc(C(O)=C(NC)SCB(O)O)o1", "bond_dissociation_enthalpy_ev": 3.863}
{"bond": "C-H", "radicals_formed": "CCC[Si](C)(C)COc1nnc(C(O)=C(NC)S[CH]B(O)O)o1 + hydrogen atom, [H]", "bond_dissociation_enthalpy_ev": 3.788}
{"bond": "C-C", "radicals_formed": "methyl radical, [CH3] + [CH2]C[Si](C)(C)COc1nnc(C(O)=C(NC)SCB(O)O)o1", "bond_dissociation_enthalpy_ev": 3.750}
{"bond": "C-C", "radicals_formed": "ethyl radical, [CH2]C + [CH2][Si](C)(C)COc1nnc(C(O)=C(NC)SCB(O)O)o1", "bond_dissociation_enthalpy_ev": 3.710}
{"bond": "N-H", "radicals_formed": "CCC[Si](C)(C)COc1nnc(C(O)=C([N]C)SCB(O)O)o1 + hydrogen atom, [H]", "bond_dissociation_enthalpy_ev": 3.592}
{"bond": "C-S", "radicals_formed": "CCC[Si](C)(C)COc1nnc(C(O)=[C]NC)o1 + OB(O)C[S]", "bond_dissociation_enthalpy_ev": 3.473}
{"bond": "O-H", "radicals_formed": "CCC[Si](C)(C)COc1nnc(C([O])=C(NC)SCB(O)O)o1 + hydrogen atom, [H]", "bond_dissociation_enthalpy_ev": 3.257}
{"bond": "C-N", "radicals_formed": "CCC[Si](C)(C)COc1nnc(C(O)=C([NH])SCB(O)O)o1 + methyl radical, [CH3]", "bond_dissociation_enthalpy_ev": 2.591}
{"bond": "C-O", "radicals_formed": "[CH2][Si](C)(C)CCC + CNC(SCB(O)O)=C(O)c1nnc([O])o1", "bond_dissociation_enthalpy_ev": 2.071}
{"bond": "C-S", "radicals_formed": "CCC[Si](C)(C)COc1nnc(C(O)=C([S])NC)o1 + [CH2]B(O)O", "bond_dissociation_enthalpy_ev": 1.862}

## OCC1CCN(C(F)(F)F)CC1

{"bond": "C-F", "radicals_formed": "OCC1CCN([C](F)F)CC1 + fluorine atom, [F]", "bond_dissociation_enthalpy_ev": 5.426}
{"bond": "O-H", "radicals_formed": "[O]CC1CCN(C(F)(F)F)CC1 + hydrogen atom, [H]", "bond_dissociation_enthalpy_ev": 4.552}
{"bond": "C-H", "radicals_formed": "OCC1[CH]CN(C(F)(F)F)CC1 + hydrogen atom, [H]", "bond_dissociation_enthalpy_ev": 4.374}
{"bond": "C-H", "radicals_formed": "OC[C]1CCN(C(F)(F)F)CC1 + hydrogen atom, [H]", "bond_dissociation_enthalpy_ev": 4.288}
{"bond": "C-N", "radicals_formed": "OCC1CC[N]CC1 + F[C](F)F", "bond_dissociation_enthalpy_ev": 4.239}
{"bond": "C-H", "radicals_formed": "O[CH]C1CCN(C(F)(F)F)CC1 + hydrogen atom, [H]", "bond_dissociation_enthalpy_ev": 4.133}
{"bond": "C-H", "radicals_formed": "OCC1C[CH]N(C(F)(F)F)CC1 + hydrogen atom, [H]", "bond_dissociation_enthalpy_ev": 4.128}
{"bond": "C-O", "radicals_formed": "hydroxyl radical, [OH] + [CH2]C1CCN(C(F)(F)F)CC1", "bond_dissociation_enthalpy_ev": 4.095}
{"bond": "C-C", "radicals_formed": "[CH2]O + FC(F)(F)N1CC[CH]CC1", "bond_dissociation_enthalpy_ev": 3.748}

## CC1([N+](=O)[O-])CCNCC1

{"bond": "C-H", "radicals_formed": "[CH2]C1([N+](=O)[O-])CCNCC1 + hydrogen atom, [H]", "bond_dissociation_enthalpy_ev": 4.470}
{"bond": "C-H", "radicals_formed": "CC1([N+](=O)[O-])[CH]CNCC1 + hydrogen atom, [H]", "bond_dissociation_enthalpy_ev": 4.371}
{"bond": "N-H", "radicals_formed": "CC1([N+](=O)[O-])CC[N]CC1 + hydrogen atom, [H]", "bond_dissociation_enthalpy_ev": 4.156}
{"bond": "C-H", "radicals_formed": "CC1([N+](=O)[O-])C[CH]NCC1 + hydrogen atom, [H]", "bond_dissociation_enthalpy_ev": 4.005}
{"bond": "C-C", "radicals_formed": "methyl radical, [CH3] + O=[N+]([O-])[C]1CCNCC1", "bond_dissociation_enthalpy_ev": 3.719}
{"bond": "C-N", "radicals_formed": "C[C]1CCNCC1 + O=[N+][O-]", "bond_dissociation_enthalpy_ev": 2.718}